**Computed conformers of C(=N\[C@H]1CC[C@H]2CCC[C@H]2C1)/C1CCC1 (gas phase, atoms numbered as in the SMILES, hydrogens last, from a machine-learned potential, ±0.1 kcal/mol)**

conformer: shape | relative energy (kcal/mol)
- 1: C1-N2-C3-C4 115°; N2-C1-C12-C13 128° | 0.00
- 2: C1-N2-C3-C4 117°; N2-C1-C12-C13 -105° | 0.09
- 3: C1-N2-C3-C4 112°; N2-C1-C12-C13 0° | 0.12
- 4: C1-N2-C3-C4 125°; N2-C1-C12-C13 -6° | 0.59
- 5: C1-N2-C3-C4 111°; N2-C1-C12-C13 101° | 0.78